Geometry, computed (gas phase, Å, at the energy minimum)

N#CCNC(=O)[C@H](N)CS, C5H9N3OS:

Rotational constants (GHz): 1.656, 0.676, 0.606

19
N#CCNC(=O)[C@H](N)CS
N 0.081 -3.559 -1.853
C 0.764 -2.856 -1.241
C 1.619 -1.969 -0.436
N 0.854 -1.023 0.331
C 0.694 0.250 -0.100
O 1.235 0.698 -1.097
C -0.193 1.114 0.797
N -1.036 0.282 1.646
C -0.937 2.134 -0.062
S -2.156 1.372 -1.166
H 2.237 -2.581 0.218
H 2.266 -1.405 -1.105
H 0.281 -1.305 1.112
H 0.499 1.661 1.444
H -1.337 0.798 2.461
H -1.868 0.019 1.128
H -1.504 2.806 0.582
H -0.236 2.719 -0.649
H -1.262 0.843 -2.010

C#C[C@@H]1CC[C@H](c2ccc(C)cc2)CC1, C15H18:

Rotational constants (GHz): 1.506, 0.292, 0.272

33
C#C[C@@H]1CC[C@H](c2ccc(C)cc2)CC1
C 3.528 -2.403 -0.984
C 3.447 -1.546 -0.138
C 3.327 -0.501 0.883
C 2.270 -0.875 1.931
C 0.868 -0.888 1.334
C 0.517 0.458 0.693
C -0.873 0.458 0.111
C -1.225 -0.413 -0.922
C -2.507 -0.410 -1.455
C -3.485 0.464 -0.977
C -4.862 0.486 -1.577
C -3.136 1.330 0.056
C -1.851 1.326 0.590
C 1.571 0.839 -0.351
C 2.972 0.851 0.247
H 3.613 -3.159 -1.724
H 4.297 -0.413 1.377
H 2.508 -1.845 2.368
H 2.318 -0.134 2.734
H 0.806 -1.675 0.578
H 0.134 -1.129 2.105
H 0.543 1.218 1.483
H -0.491 -1.106 -1.315
H -2.755 -1.098 -2.253
H -5.147 -0.499 -1.944
H -4.908 1.178 -2.419
H -5.603 0.805 -0.846
H -3.877 2.013 0.451
H -1.606 2.008 1.395
H 1.537 0.122 -1.176
H 1.333 1.818 -0.771
H 3.029 1.614 1.028
H 3.710 1.107 -0.514

C#C[C@@H]1CC[C@@H](c2ccc(C)cc2)CC1, C15H18:

Rotational constants (GHz): 2.408, 0.232, 0.231

33
C#C[C@@H]1CC[C@@H](c2ccc(C)cc2)CC1
C -5.689 -1.231 0.854
C -4.545 -1.112 0.490
C -3.151 -0.941 0.085
C -2.196 -1.484 1.155
C -0.742 -1.293 0.743
C -0.428 0.177 0.453
C 1.018 0.383 0.080
C 1.562 -0.199 -1.066
C 2.895 -0.002 -1.404
C 3.733 0.781 -0.610
C 5.182 0.966 -0.961
C 3.189 1.364 0.532
C 1.855 1.167 0.871
C -1.383 0.712 -0.618
C -2.839 0.530 -0.210
H -6.697 -1.340 1.167
H -2.992 -1.514 -0.834
H -2.410 -2.537 1.337
H -2.389 -0.952 2.091
H -0.077 -1.664 1.524
H -0.536 -1.885 -0.154
H -0.614 0.742 1.373
H 0.941 -0.811 -1.708
H 3.292 -0.461 -2.302
H 5.794 0.188 -0.503
H 5.551 1.927 -0.608
H 5.334 0.915 -2.037
H 3.815 1.983 1.163
H 1.455 1.633 1.763
H -1.199 0.183 -1.557
H -1.172 1.766 -0.805
H -3.050 1.115 0.689
H -3.505 0.896 -0.992

O=S(=O)(NC[C@H]1CCCCC1(Br)Br)[C@H]1CCCc2[nH]ccc21, C15H22Br2N2O2S:

Rotational constants (GHz): 0.275, 0.147, 0.143

44
O=S(=O)(NC[C@H]1CCCCC1(Br)Br)[C@H]1CCCc2[nH]ccc21
O 1.596 2.328 2.549
S 2.247 1.558 1.534
O 3.659 1.640 1.324
N 1.563 1.946 0.119
C 0.175 2.342 -0.044
C -0.781 1.263 -0.570
C -2.185 1.478 0.010
C -3.166 0.390 -0.409
C -3.237 0.267 -1.925
C -1.848 0.040 -2.511
C -0.863 1.123 -2.092
Br -1.382 2.813 -2.937
Br 0.887 0.624 -2.822
C 1.909 -0.177 1.878
C 0.500 -0.368 2.446
C 0.073 -1.834 2.418
C -0.023 -2.358 0.982
C 1.223 -1.968 0.263
N 1.710 -2.557 -0.872
C 2.917 -1.994 -1.204
C 3.213 -1.036 -0.269
C 2.131 -1.016 0.661
H 2.053 1.583 -0.685
H 0.140 3.213 -0.699
H -0.164 2.671 0.937
H -0.410 0.289 -0.234
H -2.097 1.505 1.098
H -2.555 2.458 -0.301
H -4.154 0.601 0.001
H -2.843 -0.566 0.016
H -3.669 1.173 -2.352
H -3.881 -0.564 -2.214
H -1.874 -0.018 -3.598
H -1.442 -0.906 -2.139
H 2.655 -0.401 2.647
H 0.470 0.027 3.460
H -0.216 0.220 1.866
H -0.888 -1.946 2.920
H 0.800 -2.435 2.968
H -0.149 -3.442 0.980
H -0.909 -1.935 0.495
H 1.260 -3.296 -1.378
H 3.461 -2.321 -2.072
H 4.092 -0.415 -0.244

O=S(=O)(NC[C@H]1CCCCC1(Br)Br)[C@@H]1CCCc2[nH]ccc21, C15H22Br2N2O2S:

Rotational constants (GHz): 0.335, 0.102, 0.098

44
O=S(=O)(NC[C@H]1CCCCC1(Br)Br)[C@@H]1CCCc2[nH]ccc21
O -0.122 -0.400 -2.747
S 0.346 -0.422 -1.398
O 1.728 -0.204 -1.096
N -0.508 0.734 -0.617
C -0.290 0.967 0.814
C 0.896 1.898 1.044
C 0.598 3.307 0.527
C 1.788 4.241 0.702
C 2.214 4.301 2.163
C 2.526 2.905 2.692
C 1.365 1.940 2.495
Br -0.107 2.448 3.693
Br 1.978 0.163 3.054
C -0.103 -1.995 -0.637
C 0.648 -3.136 -1.341
C -0.005 -3.562 -2.657
C -1.438 -4.060 -2.450
C -2.146 -3.142 -1.515
N -3.495 -3.123 -1.295
C -3.798 -2.205 -0.321
C -2.625 -1.628 0.095
C -1.574 -2.223 -0.668
H -1.477 0.696 -0.901
H -0.148 0.033 1.360
H -1.198 1.432 1.199
H 1.744 1.494 0.485
H -0.268 3.709 1.060
H 0.324 3.221 -0.524
H 1.537 5.238 0.339
H 2.622 3.880 0.094
H 3.100 4.925 2.284
H 1.420 4.750 2.763
H 3.369 2.486 2.137
H 2.801 2.924 3.745
H 0.271 -1.896 0.385
H 1.683 -2.841 -1.507
H 0.659 -3.982 -0.649
H 0.593 -4.351 -3.112
H -0.013 -2.716 -3.342
H -1.957 -4.116 -3.409
H -1.427 -5.071 -2.033
H -4.164 -3.689 -1.782
H -4.813 -2.042 -0.006
H -2.533 -0.888 0.873

CS(=O)(=O)[C@H]1CC[C@H](NC(=O)n2cnnn2)[C@H]1Cl, C8H12ClN5O3S:

Rotational constants (GHz): 0.971, 0.168, 0.158

30
CS(=O)(=O)[C@H]1CC[C@H](NC(=O)n2cnnn2)[C@H]1Cl
C -0.299 -3.275 -2.791
S 0.490 -2.924 -1.253
O 0.522 -4.149 -0.508
O 1.713 -2.217 -1.512
C -0.628 -1.823 -0.369
C -0.194 -1.770 1.106
C 0.938 -0.731 1.155
C 0.729 0.179 -0.077
N 0.660 1.600 0.215
C -0.231 2.102 1.074
O -1.070 1.499 1.705
N -0.128 3.523 1.221
C -0.871 4.338 1.991
N -0.451 5.566 1.833
N 0.579 5.492 0.937
N 0.780 4.280 0.566
C -0.557 -0.343 -0.732
Cl -0.671 0.098 -2.453
H -0.412 -2.363 -3.365
H -1.254 -3.755 -2.596
H 0.374 -3.969 -3.292
H -1.625 -2.242 -0.502
H -1.046 -1.418 1.686
H 0.098 -2.749 1.475
H 0.908 -0.159 2.077
H 1.908 -1.215 1.076
H 1.549 0.050 -0.777
H 1.272 2.247 -0.255
H -1.671 3.995 2.620
H -1.412 0.132 -0.256